Distorted molecules, calculated positions (Å) and forces (meV/Å, ±9). Atoms in the order of the SMILES, hydrogens last

# O=C(Cc1ccncc1)SCO

Energy above the relaxed shape: 147 meV

| atom | x (Å) | y (Å) | z (Å) | Fx (meV/Å) | Fy (meV/Å) | Fz (meV/Å) |
| --- | --- | --- | --- | --- | --- | --- |
| O1 | -1.208 | 0.972 | -1.447 | 41 | -4 | 16 |
| C2 | -0.056 | 0.978 | -1.066 | -40 | -15 | -23 |
| C3 | 0.857 | -0.224 | -1.207 | -3 | 6 | -15 |
| C4 | 0.584 | -1.190 | -0.083 | -22 | -25 | 2 |
| C5 | -0.561 | -1.982 | -0.084 | 36 | 10 | 9 |
| C6 | -0.786 | -2.836 | 0.987 | -24 | -25 | 0 |
| N7 | 0.034 | -2.949 | 2.036 | 2 | 9 | -3 |
| C8 | 1.125 | -2.182 | 2.029 | 6 | 10 | -19 |
| C9 | 1.441 | -1.295 | 1.006 | -36 | -26 | 10 |
| S10 | 0.687 | 2.362 | -0.275 | 21 | -31 | -6 |
| C11 | -0.818 | 3.395 | -0.165 | -987 | -2882 | -1820 |
| O12 | -1.300 | 3.815 | -1.397 | -42 | -57 | -95 |
| H13 | 0.637 | -0.686 | -2.168 | 5 | 8 | 9 |
| H14 | 1.898 | 0.095 | -1.189 | -6 | -2 | 1 |
| H15 | -1.266 | -1.932 | -0.902 | -6 | 4 | -1 |
| H16 | -1.667 | -3.465 | 1.005 | 14 | 16 | -2 |
| H17 | 1.782 | -2.280 | 2.884 | 6 | -2 | 9 |
| H18 | 2.342 | -0.700 | 1.063 | 23 | 16 | 1 |
| H19 | -0.548 | 4.200 | 0.363 | 1015 | 3013 | 1963 |
| H20 | -1.548 | 2.809 | 0.392 | -10 | -56 | -39 |
| H21 | -1.652 | 3.028 | -1.828 | 7 | 33 | 5 |

# CC/C=C(\C)Cc1ccccc1

Energy above the relaxed shape: 532 meV

| atom | x (Å) | y (Å) | z (Å) | Fx (meV/Å) | Fy (meV/Å) | Fz (meV/Å) |
| --- | --- | --- | --- | --- | --- | --- |
| C1 | -0.428 | 0.834 | -3.626 | -2422 | -688 | -2253 |
| C2 | -1.304 | -0.270 | -2.991 | 2178 | 221 | 2119 |
| C3 | -1.450 | 0.037 | -1.497 | -1461 | 2054 | -1725 |
| C4 | -1.024 | -0.618 | -0.451 | 991 | -1478 | 1696 |
| C5 | -0.267 | -1.923 | -0.527 | -1148 | -1049 | -490 |
| C6 | -1.249 | -0.129 | 0.979 | -948 | 203 | -694 |
| C7 | 0.011 | 0.232 | 1.703 | 148 | -256 | -1247 |
| C8 | 0.377 | -0.452 | 2.841 | 1791 | 1355 | 590 |
| C9 | 1.572 | -0.139 | 3.497 | 235 | 510 | -612 |
| C10 | 2.459 | 0.829 | 2.957 | -1579 | -1672 | 1306 |
| C11 | 2.093 | 1.459 | 1.823 | -1717 | 81 | -2309 |
| C12 | 0.889 | 1.146 | 1.129 | 544 | 163 | 1252 |
| H13 | -0.909 | 1.812 | -3.548 | 173 | -85 | 237 |
| H14 | -0.399 | 0.611 | -4.724 | 218 | 309 | 762 |
| H15 | 0.554 | 0.863 | -3.274 | 1415 | -9 | 793 |
| H16 | -2.267 | -0.325 | -3.407 | -1194 | 76 | -805 |
| H17 | -0.813 | -1.247 | -3.106 | -224 | 311 | -144 |
| H18 | -2.001 | 1.005 | -1.305 | 568 | -1008 | -180 |
| H19 | -0.043 | -2.245 | -1.562 | -295 | 176 | 574 |
| H20 | 0.671 | -1.856 | -0.027 | 741 | 132 | 568 |
| H21 | -0.853 | -2.753 | -0.017 | 620 | 922 | -585 |
| H22 | -1.882 | 0.777 | 0.889 | 80 | -516 | 293 |
| H23 | -1.791 | -0.920 | 1.540 | 183 | 556 | -254 |
| H24 | -0.259 | -1.147 | 3.276 | -1123 | -1211 | 588 |
| H25 | 1.810 | -0.623 | 4.426 | 121 | -199 | 180 |
| H26 | 3.346 | 1.064 | 3.468 | 990 | 265 | 484 |
| H27 | 2.701 | 2.178 | 1.359 | 906 | 852 | -303 |
| H28 | 0.611 | 1.639 | 0.201 | 208 | -14 | 162 |